**Proton affinities (calculated, gas phase, 298.15 K, ±0.02 eV)**

CCc1cnccc1F

ion formed,atom,proton affinity (eV)
CCc1c[nH+]ccc1F,N,9.671

O=C(NCC(F)(F)F)NCC(F)(F)F

ion formed,atom,proton affinity (eV)
[OH+]=C(NCC(F)(F)F)NCC(F)(F)F,O,8.859

COC1CCCC1OS(=O)(=O)O

ion formed,atom,proton affinity (eV)
C[OH+]C1CCCC1OS(=O)(=O)O,O,8.715

C=Cc1cccc(C(=O)NCS)c1

ion formed,atom,proton affinity (eV)
C=Cc1cccc(C(=[OH+])NCS)c1,O,9.284

CC#Cc1ccc(CC#N)o1

ion formed,atom,proton affinity (eV)
CC#Cc1ccc(CC#[NH+])o1,N,8.266